**Electron affinities of radicals (calculated, isolated molecules, 298.15 K, ±2 kJ/mol)**

radical	anion	electron affinity (kJ/mol)
C1CCC2C[N]CCC3CCC32CC1	C1CCC2C[N-]CCC3CCC32CC1	89
[N-]=[N+]=NCC[NH]	[N-]=[N+]=NCC[NH-]	115
[NH]CCNC(=O)C(N)C=O	[NH-]CCNC(=O)C(N)C=O	142
CC[CH]C(=O)NCOC(C)=O	CC[CH-]C(=O)NCOC(C)=O	164
[NH]C(C=O)C(=O)NCCN	[NH-]C(C=O)C(=O)NCCN	208
NCCNC(=O)[C](N)C=O	NCCNC(=O)[C-](N)C=O	209
[CH2]C(=O)OCNC(=O)CCC	[CH2-]C(=O)OCNC(=O)CCC	213
N#C[C]1CCN(C#N)C(=O)C1	N#C[C-]1CCN(C#N)C(=O)C1	217
C1=Cc2ccc(Cc3ccccc3)cc2[N]1	c1ccc(Cc2ccc3cc[n-]c3c2)cc1	242
N#CC1[CH]C(=O)N(C#N)CC1	N#CC1[CH-]C(=O)N(C#N)CC1	277
CCCC(=O)[N]COC(C)=O	CCCC(=O)[N-]COC(C)=O	295
NCC[N]C(=O)C(N)C=O	NCC[N-]C(=O)C(N)C=O	324